# Electron affinities of radicals (calculated, gas phase, 298.15 K, machine-learned potential, ±0.5 kcal/mol)

radical,anion,electron affinity (kcal/mol)
CC(=O)CCCC[CH]C=O,CC(=O)CCCC[CH-]C=O,42.8
CC(=O)[CH]CCCCC=O,CC(=O)[CH-]CCCCC=O,48.1
[CH2]C(=O)CCCCCC=O,[CH2-]C(=O)CCCCCC=O,51.2